Calculated deprotonation enthalpies (gas phase, 298.15 K, machine-learned potential, ±2 kJ/mol):

**CC(C)(C)COC(=O)NC[N+](=O)[O-]**

| ion formed | atom | deprotonation enthalpy (kJ/mol) |
| --- | --- | --- |
| CC(C)(C)COC(=O)[N-]C[N+](=O)[O-] | N | 1436.2 |
| CC(C)(C)COC(=O)N[CH-][N+](=O)[O-] | C | 1452.0 |

**CC(C)CNC(=O)OCC(N)=O**

| ion formed | atom | deprotonation enthalpy (kJ/mol) |
| --- | --- | --- |
| CC(C)C[N-]C(=O)OCC(N)=O | N | 1456.4 |
| CC(C)CNC(=O)OCC([NH-])=O | N | 1487.2 |
| CC(C)CNC(=O)O[CH-]C(N)=O | C | 1561.9 |

**CC(C)CNC(=O)OCC=O**

| ion formed | atom | deprotonation enthalpy (kJ/mol) |
| --- | --- | --- |
| CC(C)C[N-]C(=O)OCC=O | N | 1467.6 |
| CC(C)CNC(=O)O[CH-]C=O | C | 1497.6 |